Computed positions (Å), a relaxed molecule. Atoms in no particular order

H1: at (-0.627, 0.731, 4.655)
C2: at (0.910, -1.658, -1.124)
C3: at (0.458, -0.525, -3.170)
C4: at (-0.129, 0.536, -2.492)
H5: at (-1.374, 2.405, 2.549)
H6: at (-0.522, 1.373, -3.047)
H7: at (-1.795, -1.455, 1.218)
C8: at (0.980, -1.624, -2.512)
O9: at (1.059, -1.416, -5.208)
O10: at (-1.029, 1.531, 4.305)
C11: at (0.520, 1.437, 2.466)
H12: at (0.713, -1.588, 1.421)
N13: at (0.528, -0.477, -4.635)
C14: at (-1.174, -0.638, 1.565)
C15: at (0.255, -0.644, 1.105)
C16: at (-0.188, 0.482, -1.108)
C17: at (0.329, -0.612, -0.412)
H18: at (-2.738, 0.261, 2.638)
C19: at (1.047, 0.487, 1.692)
H20: at (1.425, -2.425, -3.080)
H21: at (1.144, 2.230, 2.858)
C22: at (-1.699, 0.312, 2.339)
H23: at (1.312, -2.510, -0.592)
O24: at (0.051, 0.501, -5.193)
H25: at (2.101, 0.517, 1.442)
H26: at (-0.638, 1.297, -0.558)
C27: at (-0.918, 1.470, 2.881)

Bonds of each atom but hydrogen, with their lengths:
C2: C8 1.390, C17 1.392, H23 1.082
C3: C4 1.389, C8 1.383, N13 1.467
C4: C3 1.389, H6 1.078, C16 1.386
C8: C2 1.390, C3 1.383, H20 1.078
O9: N13 1.221
O10: H1 0.961, C27 1.430
C11: C19 1.334, H21 1.083, C27 1.497
N13: C3 1.467, O9 1.221, O24 1.223
C14: H7 1.083, C15 1.501, C22 1.333
C15: H12 1.096, C14 1.501, C17 1.519, C19 1.500
C16: C4 1.386, C17 1.396, H26 1.081
C17: C2 1.392, C15 1.519, C16 1.396
C19: C11 1.334, C15 1.500, H25 1.084
C22: C14 1.333, H18 1.082, C27 1.498
O24: N13 1.223
C27: H5 1.092, O10 1.430, C11 1.497, C22 1.498

Double bonds: O9=N13, C11=C19, C14=C22
Aromatic bonds: C2:C8, C2:C17, C3:C4, C3:C8, C4:C16, C16:C17

SMILES: O=[N+]([O-])c1ccc([C@@H]2C=C[C@@H](O)C=C2)cc1

Atoms in the order of the SMILES: O9, N13, O24, C3, C8, C2, C17, C15, C14, C22, C27, O10, C11, C19, C16, C4